**Acidities (computed, isolated molecules, 298.15 K, from a machine-learned potential, ±0.02 eV)**

NC1CCC(Br)C1

ion formed,atom,deprotonation enthalpy (eV)
[NH-]C1CCC(Br)C1,N,16.718

COOC(=O)Cc1ccccc1

ion formed,atom,deprotonation enthalpy (eV)
COOC(=O)[CH-]c1ccccc1,C,15.094

N#CCc1cccc(CC(N)(c2ccccc2)N(O)CCO)c1

ion formed,atom,deprotonation enthalpy (eV)
N#C[CH-]c1cccc(CC(N)(c2ccccc2)N(O)CCO)c1,C,14.879
N#CCc1cccc(CC(N)(c2ccccc2)N([O-])CCO)c1,O,14.923
N#CCc1cccc(CC([NH-])(c2ccccc2)N(O)CCO)c1,N,15.504

COC(=O)CNS(=O)(=O)CO

ion formed,atom,deprotonation enthalpy (eV)
COC(=O)C[N-]S(=O)(=O)CO,N,14.715
COC(=O)[CH-]NS(=O)(=O)CO,C,14.794
COC(=O)CNS(=O)(=O)C[O-],O,14.947
COC(=O)CNS(=O)(=O)[CH-]O,C,16.035

CC(=O)C1CCCC(C2CC2)O1

ion formed,atom,deprotonation enthalpy (eV)
[CH2-]C(=O)C1CCCC(C2CC2)O1,C,15.841
CC(=O)[C-]1CCCC(C2CC2)O1,C,15.935

CC(=O)NCSC(=O)COC(C)=O

ion formed,atom,deprotonation enthalpy (eV)
CC(=O)NCSC(=O)[CH-]OC(C)=O,C,15.015
CC(=O)[N-]CSC(=O)COC(C)=O,N,15.163
[CH2-]C(=O)OCC(=O)SCNC(C)=O,C,15.399
[CH2-]C(=O)NCSC(=O)COC(C)=O,C,15.965

CCCC(=O)CC(C)=O

ion formed,atom,deprotonation enthalpy (eV)
CCCC(=O)[CH-]C(C)=O,C,14.774
CC[CH-]C(=O)CC(C)=O,C,15.464
[CH2-]C(=O)CC(=O)CCC,C,15.539

COC1CCN(c2ccccc2)C(=O)C1

ion formed,atom,deprotonation enthalpy (eV)
COC1[CH-]C(=O)N(c2ccccc2)CC1,C,15.613

NCC(C=O)NC(=O)c1ccccc1

ion formed,atom,deprotonation enthalpy (eV)
NCC(C=O)[N-]C(=O)c1ccccc1,N,14.886
NC[C-](C=O)NC(=O)c1ccccc1,C,14.944